Bonds broken and formed, computed (gas phase, 298.15 K, bond dissociation enthalpies in kJ/mol, ±2 kJ/mol):

C[Si](C)(C)CC(CC=O)C(=O)O + CCl → C[Si](C)(C)C + O=CCC(CCl)C(=O)O
Broken: Si-C in C[Si](C)(C)CC(CC=O)C(=O)O 378.0, C-Cl in CCl 349.7
Formed: Si-C in C[Si](C)(C)C 389.1, C-Cl in O=CCC(CCl)C(=O)O 352.2
ΔH = 727.7 - 741.3 = -13.6 kJ/mol

C[Si](C)(C)CCCC=O + OO → C[Si](C)(C)CCCC(=O)O + O
Broken: C-H in C[Si](C)(C)CCCC=O 372.4, O-O in OO 209.5
Formed: C-O in C[Si](C)(C)CCCC(=O)O 457.7, H-O in O 496.4
ΔH = 581.9 - 954.1 = -372.2 kJ/mol

N#CCC([SiH3])CC=O + ClCl → N#CCCl + O=CCC([SiH3])Cl
Broken: C-C in N#CCC([SiH3])CC=O 326.6, Cl-Cl in ClCl 242.0
Formed: C-Cl in N#CCCl 297.3, C-Cl in O=CCC([SiH3])Cl 328.4
ΔH = 568.6 - 625.7 = -57.1 kJ/mol